**Acidities (calculated, gas phase, 298.15 K, ±0.5 kcal/mol)**

**CCNCC(C)(C)C**

ion formed: atom | deprotonation enthalpy (kcal/mol)
CC[N-]CC(C)(C)C: N | 386.3

**propargyloxirane (C#CCC1CO1)**

[C-]#CCC1CO1: C | 376.0

**CSC1CC1B(O)O**

CSC1CC1B([O-])O: O | 354.6

**NCC=C(O)CN**

NCC=C([O-])CN: O | 351.2

**CC(=O)COCC=O**

CC(=O)CO[CH-]C=O: C | 351.4
CC(=O)[CH-]OCC=O: C | 356.2
[CH2-]C(=O)COCC=O: C | 356.9

**O=C(CS)NC[N+](=O)[O-]**

O=C(C[S-])NC[N+](=O)[O-]: S | 332.4
O=C(CS)[N-]C[N+](=O)[O-]: N | 337.7
O=C(CS)N[CH-][N+](=O)[O-]: C | 342.1
O=C([CH-]S)NC[N+](=O)[O-]: C | 349.6

**NC(CC(F)F)N=O**

[NH-]C(CC(F)F)N=O: N | 365.0

**C=CC1C(=O)NC1Cl**

C=CC1C(=O)[N-]C1Cl: N | 342.6
C=C[C-]1C(=O)NC1Cl: C | 346.5